## Conformers, calculated (isolated molecules, atoms numbered as in the SMILES, hydrogens last, machine-learned potential, ±0.004 eV)

### C=C[C@@](S)(NN)c1onc(Cl)c1N

conformer  shape                                                                                        ΔE (eV)
1          C1-C2-C3-S4 -129°; C2-C3-S4-H17 53°; C2-C3-N5-N6 -173°; C3-N5-N6-H19 -84°; C2-C3-C7-O8 75°   0.000
2          C1-C2-C3-S4 120°; C2-C3-S4-H17 -81°; C2-C3-N5-N6 -171°; C3-N5-N6-H19 -86°; C2-C3-C7-O8 77°   0.008
3          C1-C2-C3-S4 6°; C2-C3-S4-H17 -167°; C2-C3-N5-N6 -69°; C3-N5-N6-H19 -36°; C2-C3-C7-O8 -167°   0.086
4          C1-C2-C3-S4 -101°; C2-C3-S4-H17 179°; C2-C3-N5-N6 178°; C3-N5-N6-H19 151°; C2-C3-C7-O8 -98°  0.092
5          C1-C2-C3-S4 137°; C2-C3-S4-H17 41°; C2-C3-N5-N6 51°; C3-N5-N6-H19 -33°; C2-C3-C7-O8 45°      0.093

### C=C[C@@H](SC)c1nnnn1[C@@H](F)SC

conformer  shape                                                                                              ΔE (eV)
1          C1-C2-C3-S4 -129°; C2-C3-S4-C5 -177°; C2-C3-C6-N7 117°; N9-N10-C11-F12 -70°; N10-C11-S13-C14 166°  0.000
2          C1-C2-C3-S4 110°; C2-C3-S4-C5 -77°; C2-C3-C6-N7 -46°; N9-N10-C11-F12 115°; N10-C11-S13-C14 55°     0.015
3          C1-C2-C3-S4 110°; C2-C3-S4-C5 -77°; C2-C3-C6-N7 -42°; N9-N10-C11-F12 112°; N10-C11-S13-C14 174°    0.028
4          C1-C2-C3-S4 107°; C2-C3-S4-C5 -70°; C2-C3-C6-N7 -11°; N9-N10-C11-F12 -33°; N10-C11-S13-C14 -56°    0.058
5          C1-C2-C3-S4 -114°; C2-C3-S4-C5 68°; C2-C3-C6-N7 -26°; N9-N10-C11-F12 -30°; N10-C11-S13-C14 -55°    0.074

### C=C[C@@](SC1CCCCC1)(C(=O)O)C1(OCC)CCCCC1

conformer  shape                                                                                            ΔE (eV)
1          C1-C2-C3-S4 16°; C2-C3-S4-C5 64°; C3-S4-C5-C6 -138°; C2-C3-C11-O12 -19°; C3-C11-O13-H37 177°     0.000
2          C1-C2-C3-S4 -108°; C2-C3-S4-C5 64°; C3-S4-C5-C6 114°; C2-C3-C11-O12 -130°; C3-C11-O13-H37 175°   0.018
3          C1-C2-C3-S4 -141°; C2-C3-S4-C5 43°; C3-S4-C5-C6 -115°; C2-C3-C11-O12 138°; C3-C11-O13-H37 -175°  0.077
4          C1-C2-C3-S4 14°; C2-C3-S4-C5 77°; C3-S4-C5-C6 -55°; C2-C3-C11-O12 -15°; C3-C11-O13-H37 179°      0.176
5          C1-C2-C3-S4 129°; C2-C3-S4-C5 49°; C3-S4-C5-C6 -179°; C2-C3-C11-O12 -161°; C3-C11-O13-H37 1°     0.261

### C=C[C@@H](S[C@@H]1N[C@@H]1NC)[C@@]1(N(O)C(F)F)CCNC1

conformer  shape                                                                                                                          ΔE (eV)
1          C1-C2-C3-S4 1°; C2-C3-S4-C5 -138°; C3-S4-C5-N6 -92°; N6-C7-N8-C9 90°; C2-C3-C10-N11 177°; hydrogen bond O12-H···N6 1.98 Å      0.000
2          C1-C2-C3-S4 22°; C2-C3-S4-C5 60°; C3-S4-C5-N6 169°; N6-C7-N8-C9 65°; C2-C3-C10-N11 -171°                                       0.115
3          C1-C2-C3-S4 121°; C2-C3-S4-C5 -30°; C3-S4-C5-N6 164°; N6-C7-N8-C9 74°; C2-C3-C10-N11 -176°; hydrogen bond O12-H···N18 1.90 Å   0.122
4          C1-C2-C3-S4 90°; C2-C3-S4-C5 34°; C3-S4-C5-N6 -179°; N6-C7-N8-C9 74°; C2-C3-C10-N11 52°; hydrogen bond O12-H···N18 1.88 Å      0.161
5          C1-C2-C3-S4 114°; C2-C3-S4-C5 -150°; C3-S4-C5-N6 143°; N6-C7-N8-C9 174°; C2-C3-C10-N11 174°; hydrogen bond O12-H···N18 1.97 Å  0.192

### C=C[C@@H](S[C@@H]1N[C@@H]1NC)[C@]1(N(O)C(F)F)CCNC1

conformer  shape                                                                                      ΔE (eV)
1          C1-C2-C3-S4 108°; C2-C3-S4-C5 -80°; C3-S4-C5-N6 -62°; N6-C7-N8-C9 75°; C2-C3-C10-N11 174°  0.000
2          C1-C2-C3-S4 108°; C2-C3-S4-C5 -68°; C3-S4-C5-N6 -71°; N6-C7-N8-C9 76°; C2-C3-C10-N11 54°   0.023
3          C1-C2-C3-S4 -1°; C2-C3-S4-C5 -160°; C3-S4-C5-N6 136°; N6-C7-N8-C9 80°; C2-C3-C10-N11 174°  0.042
4          C1-C2-C3-S4 108°; C2-C3-S4-C5 -67°; C3-S4-C5-N6 -65°; N6-C7-N8-C9 75°; C2-C3-C10-N11 170°  0.081
5          C1-C2-C3-S4 -4°; C2-C3-S4-C5 -74°; C3-S4-C5-N6 -72°; N6-C7-N8-C9 75°; C2-C3-C10-N11 -71°   0.195

### C=C[C@@H](S[C@@H]1N[C@H]1NC)[C@@]1(N(O)C(F)F)CCNC1

conformer  shape                                                                                                                         ΔE (eV)
1          C1-C2-C3-S4 115°; C2-C3-S4-C5 -108°; C3-S4-C5-N6 -60°; N6-C7-N8-C9 155°; C2-C3-C10-N11 176°; hydrogen bond O12-H···N6 1.90 Å  0.000
2          C1-C2-C3-S4 -18°; C2-C3-S4-C5 -138°; C3-S4-C5-N6 -89°; N6-C7-N8-C9 -82°; C2-C3-C10-N11 175°; hydrogen bond O12-H···N6 1.96 Å  0.004
3          C1-C2-C3-S4 106°; C2-C3-S4-C5 58°; C3-S4-C5-N6 -78°; N6-C7-N8-C9 -77°; C2-C3-C10-N11 -172°                                    0.108
4          C1-C2-C3-S4 119°; C2-C3-S4-C5 -79°; C3-S4-C5-N6 -73°; N6-C7-N8-C9 -92°; C2-C3-C10-N11 151°                                    0.119
5          C1-C2-C3-S4 120°; C2-C3-S4-C5 -64°; C3-S4-C5-N6 160°; N6-C7-N8-C9 147°; C2-C3-C10-N11 -174°                                   0.134